**Calculated tautomeric equilibria (isolated molecules, 298.15 K, machine-learned potential, ±2 kJ/mol)**

{"tautomer_a": "NC(=O)c1snnc1SCO", "tautomer_b": "N=C(O)c1snnc1SCO", "delta_h_a_to_b_kj_per_mol": 50, "delta_g_a_to_b_kj_per_mol": 51}
{"tautomer_a": "CC(=O)OC1CCCC(C=O)C1", "tautomer_b": "CC(=O)OC1CCCC(=CO)C1", "delta_h_a_to_b_kj_per_mol": 32, "delta_g_a_to_b_kj_per_mol": 33}
{"tautomer_a": "CC(=O)OC1CCCC(C=O)C1", "tautomer_b": "C=C(O)OC1CCCC(C=O)C1", "delta_h_a_to_b_kj_per_mol": 109, "delta_g_a_to_b_kj_per_mol": 115}
{"tautomer_a": "CC(=O)OC1CCCC(C=O)C1", "tautomer_b": "C=C(O)OC1CCCC(=CO)C1", "delta_h_a_to_b_kj_per_mol": 141, "delta_g_a_to_b_kj_per_mol": 145}
{"tautomer_a": "CC(=O)c1ccc(N(C)C)nn1", "tautomer_b": "C=C(O)c1ccc(N(C)C)nn1", "delta_h_a_to_b_kj_per_mol": 39, "delta_g_a_to_b_kj_per_mol": 44}